One bond to hydrogen stretched or pressed, calculated positions (Å) and forces (kJ/mol/Å, ±0.9). Atoms in the order of the SMILES, hydrogens last

| molecule | bond | relaxed length (Å) | length (Å) | force on H, away from its neighbour (kJ/mol/Å) | energy above the relaxed shape (kJ/mol) |
| --- | --- | --- | --- | --- | --- |
| O=CC(=O)c1ccncc1 | C9–H14 | 1.083 | 0.952 | 642.0 | 36.7 |
| C#CC(=C)/C=C\c1ccc(C)cc1 | C6–H18 | 1.084 | 0.954 | 634.8 | 36.4 |
| C=C[C@@H](C#N)OC(=O)Cc1ccc(Cl)cc1 | C3–H20 | 1.091 | 1.004 | 352.8 | 14.0 |
| N#C[C@@](O)(CCO)c1ccc(C(F)(F)F)cc1 | C5–H19 | 1.092 | 1.418 | -433.8 | 96.0 |
| N/C=C/C=C/N | N6–H13 | 1.007 | 0.887 | 785.9 | 41.5 |
| CC(=O)O[C@@H]1CCC[C@@H](OS(C)(=O)=O)C1 | C1–H18 | 1.088 | 1.414 | -442.1 | 97.5 |
| FC[C@@H]1CC[C@H]1F | C3–H10 | 1.092 | 0.960 | 612.4 | 35.3 |

## O=CC(=O)c1ccncc1

atom x y z Fx Fy Fz
O1 -2.265 -0.434 1.997 -0.1 0.0 0.2
C2 -1.750 -1.430 1.559 -0.2 -0.4 0.3
C3 -0.600 -1.485 0.552 -0.3 3.9 -0.3
O4 -0.241 -2.605 0.249 1.1 -3.3 -0.3
C5 0.037 -0.269 -0.024 -2.5 -5.2 1.0
C6 1.072 -0.456 -0.941 0.0 6.9 -0.8
C7 1.678 0.660 -1.496 0.1 0.0 1.3
N8 1.329 1.917 -1.200 9.7 -10.8 -9.3
C9 0.340 2.082 -0.322 143.8 -591.9 -121.4
C10 -0.339 1.033 0.293 5.6 -3.6 -4.2
H11 -2.067 -2.446 1.849 0.1 0.3 0.1
H12 1.385 -1.454 -1.207 0.4 -2.6 -0.5
H13 2.482 0.547 -2.212 0.4 -0.7 -0.2
H14 0.105 2.983 -0.122 -158.2 607.6 134.1
H15 -1.132 1.234 0.994 -0.1 -0.3 0.1

## C#CC(=C)/C=C\c1ccc(C)cc1

atom x y z Fx Fy Fz
C1 1.142 -2.372 0.935 1.2 0.9 -4.7
C2 1.538 -2.001 -0.143 -0.7 -0.4 2.9
C3 2.060 -1.578 -1.410 3.8 -0.8 -4.2
C4 2.497 -2.505 -2.284 -0.6 -0.4 1.4
C5 2.220 -0.147 -1.711 -8.4 -10.6 7.6
C6 1.539 0.906 -1.225 -199.2 -555.0 163.7
C7 0.342 0.912 -0.375 -9.0 -12.2 3.7
C8 0.205 1.880 0.624 2.7 -0.1 -3.7
C9 -0.927 1.923 1.426 -1.7 -0.5 -1.5
C10 -1.973 1.019 1.236 -0.1 -0.4 0.3
C11 -3.218 1.097 2.073 -2.6 -1.1 -1.2
C12 -1.847 0.071 0.223 -0.4 1.5 1.6
C13 -0.710 0.016 -0.572 2.0 0.7 -0.8
H14 0.778 -2.686 1.881 -0.6 0.1 1.5
H15 2.421 -3.559 -2.066 -0.1 1.1 -0.2
H16 2.934 -2.204 -3.226 -0.2 -0.1 0.4
H17 3.023 0.065 -2.406 0.9 1.4 -0.6
H18 1.856 1.768 -1.482 211.0 573.7 -171.1
H19 1.003 2.595 0.781 0.3 0.3 1.5
H20 -1.004 2.672 2.203 0.1 0.2 0.7
H21 -3.921 1.820 1.656 0.6 -0.3 0.2
H22 -2.989 1.411 3.090 0.4 0.0 1.1
H23 -3.724 0.134 2.116 1.8 1.6 0.0
H24 -2.650 -0.634 0.051 -0.9 -0.7 -0.1
H25 -0.640 -0.722 -1.360 -0.2 1.0 1.2

## C=C[C@@H](C#N)OC(=O)Cc1ccc(Cl)cc1

atom x y z Fx Fy Fz
C1 -3.406 0.132 1.367 -1.7 -2.3 1.4
C2 -2.584 0.640 0.455 0.7 -4.1 4.0
C3 -1.848 1.940 0.603 80.0 -205.1 246.3
C4 -2.117 2.613 1.876 -1.1 -1.5 9.0
N5 -2.357 3.136 2.878 0.2 -0.6 -1.7
O6 -0.424 1.716 0.560 9.6 -5.3 5.3
C7 0.098 1.649 -0.686 -0.1 1.6 1.2
O8 -0.547 1.813 -1.687 -2.3 0.3 0.3
C9 1.558 1.283 -0.631 0.9 -2.0 2.7
C10 1.687 -0.222 -0.600 -0.1 2.6 1.9
C11 1.818 -0.899 0.610 0.3 -0.7 -0.2
C12 1.901 -2.286 0.643 -0.1 2.7 0.2
C13 1.848 -2.994 -0.550 0.2 -0.6 -1.1
Cl14 1.956 -4.720 -0.520 -0.1 -0.9 0.2
C15 1.712 -2.340 -1.767 -0.3 2.0 2.2
C16 1.630 -0.954 -1.784 -0.4 -1.2 -2.3
H17 -3.908 -0.807 1.190 -0.1 0.4 -0.1
H18 -3.602 0.639 2.302 0.5 0.1 0.0
H19 -2.394 0.134 -0.482 -0.3 0.2 -0.6
H20 -2.087 2.558 -0.151 -84.9 216.7 -265.2
H21 2.009 1.722 0.256 -0.9 -0.4 -1.5
H22 2.031 1.690 -1.522 0.1 0.6 -1.0
H23 1.853 -0.341 1.536 -0.1 -0.3 -0.3
H24 2.008 -2.813 1.579 0.0 -0.7 0.6
H25 1.672 -2.910 -2.683 0.1 -1.0 -1.5
H26 1.517 -0.436 -2.727 0.3 -0.3 -0.1

## N#C[C@@](O)(CCO)c1ccc(C(F)(F)F)cc1

atom x y z Fx Fy Fz
N1 -1.875 2.972 -0.135 -1.4 1.3 0.7
C2 -1.338 2.014 -0.497 1.2 -0.7 -1.8
C3 -0.592 0.828 -0.999 10.9 11.3 31.2
O4 -1.338 0.189 -2.004 10.2 2.1 -5.6
C5 0.773 1.304 -1.532 190.1 107.9 265.8
C6 0.684 2.419 -2.552 20.2 22.8 20.3
O7 -0.091 1.952 -3.659 -1.8 -12.0 3.6
C8 -0.380 -0.151 0.145 1.3 1.9 2.5
C9 -0.534 -1.514 -0.072 -0.5 -0.7 1.2
C10 -0.282 -2.415 0.958 0.3 0.9 0.2
C11 0.123 -1.948 2.202 -0.6 -2.8 -2.1
C12 0.442 -2.920 3.297 0.5 -3.9 -0.3
F13 1.738 -3.270 3.283 -0.4 0.7 -0.2
F14 0.194 -2.409 4.507 -0.4 1.0 1.2
F15 -0.264 -4.050 3.187 0.4 1.2 -0.2
C16 0.275 -0.584 2.426 -0.7 6.5 -2.1
C17 0.021 0.312 1.397 -2.5 -7.4 4.3
H18 -1.206 0.702 -2.815 -2.4 -0.1 -0.4
H19 1.566 1.749 -0.444 -240.9 -133.4 -335.2
H20 1.257 0.429 -1.967 17.7 4.2 18.9
H21 1.688 2.689 -2.884 -2.1 -1.3 0.8
H22 0.214 3.299 -2.108 0.9 -1.9 -0.6
H23 -0.313 2.694 -4.222 0.2 2.7 0.3
H24 -0.862 -1.863 -1.038 -0.1 -1.5 -0.8
H25 -0.411 -3.474 0.794 0.2 0.1 0.1
H26 0.577 -0.224 3.398 -0.6 -0.5 -0.8
H27 0.115 1.374 1.581 0.2 1.4 -0.6

## N/C=C/C=C/N

atom x y z Fx Fy Fz
N1 0.317 -3.049 -0.407 0.4 2.9 2.1
C2 0.487 -1.772 0.142 1.1 -2.1 -0.3
C3 -0.145 -0.659 -0.262 1.6 -1.4 -1.2
C4 0.146 0.660 0.261 -2.8 -0.2 -1.9
C5 -0.487 1.772 -0.142 -1.3 -6.2 11.3
N6 -0.318 3.048 0.407 75.7 -566.5 509.3
H7 0.379 -3.789 0.273 -0.1 -0.2 -0.3
H8 -0.527 -3.143 -0.949 -0.6 -0.1 -0.5
H9 1.253 -1.716 0.906 -0.4 0.1 -0.4
H10 -0.908 -0.737 -1.030 -0.8 0.4 -0.4
H11 0.909 0.736 1.029 0.0 0.3 1.3
H12 -1.254 1.715 -0.905 0.9 0.9 -0.1
H13 -0.376 3.700 -0.191 -65.9 581.0 -525.3
H14 0.529 3.144 0.946 -7.7 -9.1 6.6

## CC(=O)O[C@@H]1CCC[C@@H](OS(C)(=O)=O)C1

atom x y z Fx Fy Fz
C1 2.780 1.343 -3.354 -159.7 -133.6 -289.7
C2 2.334 0.574 -2.146 -23.9 -18.3 -22.4
O3 3.063 0.008 -1.371 4.6 7.9 -6.7
O4 0.993 0.599 -2.032 1.2 1.5 3.7
C5 0.443 -0.088 -0.891 2.5 1.6 1.5
C6 0.352 -1.579 -1.158 -0.8 -0.8 -3.3
C7 -0.343 -2.281 0.005 -1.1 -2.3 0.4
C8 -1.724 -1.686 0.257 -1.5 0.3 0.9
C9 -1.658 -0.186 0.471 1.6 -1.9 -1.6
O10 -0.944 -0.013 1.738 0.1 2.1 0.4
S11 -0.939 1.429 2.386 1.5 -4.9 0.9
C12 -0.664 0.941 4.049 2.4 2.6 -0.9
O13 0.195 2.156 1.923 1.5 1.0 -0.6
O14 -2.239 2.001 2.251 -3.1 1.7 -0.5
C15 -0.927 0.519 -0.660 0.6 0.7 3.0
H16 3.857 1.264 -3.454 -8.6 -11.3 -22.5
H17 2.490 2.386 -3.246 -15.2 -5.7 -23.9
H18 2.139 0.836 -4.508 200.6 158.3 360.8
H19 1.092 0.100 -0.036 -0.7 0.2 0.9
H20 -0.219 -1.729 -2.080 0.9 -0.2 1.2
H21 1.351 -1.983 -1.312 0.1 0.3 0.1
H22 -0.432 -3.348 -0.201 0.2 1.9 0.1
H23 0.265 -2.181 0.906 0.5 0.1 0.4
H24 -2.204 -2.150 1.119 1.0 0.0 -0.8
H25 -2.366 -1.861 -0.609 0.0 0.1 0.1
H26 -2.651 0.239 0.607 -1.4 0.6 0.3
H27 -0.582 1.859 4.625 -0.2 -0.7 -0.6
H28 -1.506 0.346 4.385 -1.7 -1.1 0.9
H29 0.264 0.380 4.093 -0.1 -0.2 0.3
H30 -0.837 1.585 -0.456 0.2 0.3 -0.6
H31 -1.526 0.403 -1.566 -1.2 -0.4 -1.3

## FC[C@@H]1CC[C@H]1F

atom x y z Fx Fy Fz
F1 0.056 2.214 -0.805 -1.9 2.9 -0.8
C2 -1.047 1.478 -0.384 13.0 2.9 -1.8
C3 -0.605 0.118 0.072 462.3 309.9 -173.6
C4 0.537 -0.018 1.107 7.5 4.2 -3.7
C5 1.011 -1.278 0.343 -1.1 0.6 -1.7
C6 0.246 -0.741 -0.866 10.1 10.4 -2.6
F7 -0.431 -1.659 -1.643 -2.0 0.0 1.6
H8 -1.733 1.409 -1.227 -1.1 0.1 -1.4
H9 -1.521 2.037 0.423 -0.3 -0.1 0.0
H10 -1.369 -0.393 0.350 -485.6 -326.3 180.9
H11 0.255 -0.140 2.148 -1.8 -0.1 0.9
H12 1.246 0.802 1.013 0.8 -0.9 1.2
H13 2.076 -1.457 0.235 -0.5 -0.5 0.4
H14 0.517 -2.171 0.719 0.1 -0.7 0.8
H15 0.866 -0.134 -1.524 0.4 -2.6 0.0